**Computed tautomers (gas phase, 298.15 K, ±0.5 kcal/mol)**

tautomer A: tautomer B; ΔH (A to B) (kcal/mol); ΔG (A to B) (kcal/mol)
- COc1ccc(CC(O)=CC(O)[SiH3])cc1: COc1ccc(CC(=O)CC(O)[SiH3])cc1; -10.1; -10.4
- COc1ccc(C=C(O)CC(O)[SiH3])cc1: COc1ccc(CC(=O)CC(O)[SiH3])cc1; -8.8; -9.3
- CP(C)CC(=O)CC(O)C(=N)O: CP(C)CC(=O)CC(O)C(N)=O; -11.7; -12.3
- CP(C)CC(O)=CC(O)C(=N)O: CP(C)CC(=O)CC(O)C(N)=O; -26.5; -26.2
- CP(C)C=C(O)CC(O)=C(N)O: CP(C)CC(=O)CC(O)C(N)=O; -32.3; -31.5
- CP(C)CC(=O)C=C(O)C(N)O: CP(C)CC(=O)CC(O)C(N)=O; -15.7; -15.8
- CS(=O)(=O)C(O)CC(=O)C=[N+]([O-])O: CS(=O)(=O)C(O)CC(=O)C[N+](=O)[O-]; -9.1; -9.3
- CS(=O)(=O)C(O)C=C(O)C[N+](=O)[O-]: CS(=O)(=O)C(O)CC(=O)C[N+](=O)[O-]; -4.9; -5.1
- CS(=O)(=O)C(O)CC(O)=C=[N+]([O-])O: CS(=O)(=O)C(O)CC(=O)C[N+](=O)[O-]; -45.4; -45.9
- CS(=O)(=O)C(O)C=C(O)C=[N+]([O-])O: CS(=O)(=O)C(O)CC(=O)C[N+](=O)[O-]; -14.4; -14.4
- CS(=O)C(O)C=C(O)CC1CCC1: CS(=O)C(O)CC(=O)CC1CCC1; -8.2; -8.5
- CS(=O)C(O)CC(O)=CC1CCC1: CS(=O)C(O)CC(=O)CC1CCC1; -11.1; -11.6
- CS(=O)C(O)C=C(O)Cc1ccc(Cl)cc1: CS(=O)C(O)CC(=O)Cc1ccc(Cl)cc1; -5.8; -6.5
- CS(=O)C(O)CC(O)=Cc1ccc(Cl)cc1: CS(=O)C(O)CC(=O)Cc1ccc(Cl)cc1; -5.6; -6.0
- CS(=O)CC(O)=CC(N)O: CS(=O)CC(=O)CC(N)O; -9.1; -8.0
- CS(=O)C=C(O)CC(N)O: CS(=O)CC(=O)CC(N)O; -5.9; -5.1
- CSC(O)C=C(O)CCN: CSC(O)CC(=O)CCN; -9.2; -9.1
- CSC(O)CC(O)=CCN: CSC(O)CC(=O)CCN; -8.0; -8.1
- CSC(O)C=C(O)CS(C)=O: CSC(O)CC(=O)CS(C)=O; -6.6; -6.7
- CSC(O)CC(O)=CS(C)=O: CSC(O)CC(=O)CS(C)=O; -5.3; -5.4
- CSCC(O)=CC(O)C#N: CSCC(=O)CC(O)C#N; -10.2; -10.5
- CSC=C(O)CC(O)C#N: CSCC(=O)CC(O)C#N; -5.6; -5.9
- CSC=C(O)CC(O)[SiH3]: CSCC(=O)CC(O)[SiH3]; -7.6; -7.6
- CSCC(O)=CC(O)[SiH3]: CSCC(=O)CC(O)[SiH3]; -10.0; -10.3
- CSCC(O)=CC(O)c1ccc([N+](=O)[O-])cc1: CSCC(=O)CC(O)c1ccc([N+](=O)[O-])cc1; -10.8; -10.5
- CSC=C(O)CC(O)c1ccc([N+](=O)[O-])cc1: CSCC(=O)CC(O)c1ccc([N+](=O)[O-])cc1; -7.5; -7.5
- CSC=C(O)CCO: CSCC(=O)CCO; -7.6; -7.8
- CSCC(O)=CCO: CSCC(=O)CCO; -11.2; -11.4